## Bond lengths and angles, calculated (isolated molecules, atoms numbered as in the SMILES, hydrogens last)

### C=CC/C=C\C(=O)CCC=C

{"bond": "C1=C2", "length_angstrom": 1.332}
{"bond": "C2-C3", "length_angstrom": 1.503}
{"bond": "C3-C4", "length_angstrom": 1.501}
{"bond": "C4=C5", "length_angstrom": 1.341}
{"bond": "C5-C6", "length_angstrom": 1.482}
{"bond": "C6=O7", "length_angstrom": 1.217}
{"bond": "C6-C8", "length_angstrom": 1.513}
{"bond": "C8-C9", "length_angstrom": 1.521}
{"bond": "C9-C10", "length_angstrom": 1.496}
{"bond": "C10=C11", "length_angstrom": 1.332}

{"angle": "C1-C2-C3", "value_degrees": 124.2}
{"angle": "C2-C3-C4", "value_degrees": 110.4}
{"angle": "C3-C4-C5", "value_degrees": 127.1}
{"angle": "C4-C5-C6", "value_degrees": 124.9}
{"angle": "C5-C6-O7", "value_degrees": 122.8}
{"angle": "C5-C6-C8", "value_degrees": 115.6}
{"angle": "O7-C6-C8", "value_degrees": 121.6}
{"angle": "C6-C8-C9", "value_degrees": 113.3}
{"angle": "C8-C9-C10", "value_degrees": 111.8}
{"angle": "C9-C10-C11", "value_degrees": 124.5}

### FC(F)COc1ccccc1

{"bond": "F1-C2", "length_angstrom": 1.358}
{"bond": "C2-F3", "length_angstrom": 1.353}
{"bond": "C2-C4", "length_angstrom": 1.506}
{"bond": "C4-O5", "length_angstrom": 1.406}
{"bond": "O5-C6", "length_angstrom": 1.366}
{"bond": "C6:C7", "length_angstrom": 1.390}
{"bond": "C7:C8", "length_angstrom": 1.395}
{"bond": "C8:C9", "length_angstrom": 1.386}
{"bond": "C9:C10", "length_angstrom": 1.394}
{"bond": "C10:C11", "length_angstrom": 1.385}
{"bond": "C11:C6", "length_angstrom": 1.395}

{"angle": "F1-C2-F3", "value_degrees": 107.5}
{"angle": "F1-C2-C4", "value_degrees": 108.3}
{"angle": "F3-C2-C4", "value_degrees": 110.4}
{"angle": "C2-C4-O5", "value_degrees": 106.5}
{"angle": "C4-O5-C6", "value_degrees": 117.0}
{"angle": "O5-C6-C7", "value_degrees": 124.1}
{"angle": "O5-C6-C11", "value_degrees": 115.5}
{"angle": "C7-C6-C11", "value_degrees": 120.4}
{"angle": "C6-C7-C8", "value_degrees": 119.2}
{"angle": "C7-C8-C9", "value_degrees": 120.9}
{"angle": "C8-C9-C10", "value_degrees": 119.3}
{"angle": "C9-C10-C11", "value_degrees": 120.5}
{"angle": "C10-C11-C6", "value_degrees": 119.7}